# Computed isomers (gas phase, 298.15 K)

## C14H17NO2 (±3 kJ/mol)

{"isomer": "COC(=O)c1c[nH]c2cc(C(C)(C)C)ccc12", "enthalpy_above_the_lowest_of_these_kj_per_mol": 0}
{"isomer": "CCOc1cc(O)c2ccncc2c1C(C)C", "enthalpy_above_the_lowest_of_these_kj_per_mol": 94}
{"isomer": "C=C[C@@H](C[C@@H](C=C)C(=O)O)c1ccc(N)cc1", "enthalpy_above_the_lowest_of_these_kj_per_mol": 114}
{"isomer": "C=C[C@H](OC(=O)CC(=C)C)c1ccc(N)cc1", "enthalpy_above_the_lowest_of_these_kj_per_mol": 135}
{"isomer": "C=C[C@H](CC(=O)O)C[C@H](C=C)c1ccncc1", "enthalpy_above_the_lowest_of_these_kj_per_mol": 138}
{"isomer": "C=CCCC(OC)(OC)c1ccc(C#N)cc1", "enthalpy_above_the_lowest_of_these_kj_per_mol": 213}

## C4H7Cl (±0.6 kJ/mol)

{"isomer": "CC/C=C\\Cl", "enthalpy_above_the_lowest_of_these_kj_per_mol": 0}
{"isomer": "CC/C=C/Cl", "enthalpy_above_the_lowest_of_these_kj_per_mol": 2}

## C10H18O2 (±0.9 kJ/mol)

{"isomer": "CC[C@H]1CCC[C@@H](OC(C)=O)C1", "enthalpy_above_the_lowest_of_these_kj_per_mol": 0}
{"isomer": "CC[C@H]1CCC[C@H](OC(C)=O)C1", "enthalpy_above_the_lowest_of_these_kj_per_mol": 2}

## C7H12N2O2 (±0.9 kJ/mol)

{"isomer": "NC(=O)[C@H]1CCC[C@@H]1C(N)=O", "enthalpy_above_the_lowest_of_these_kj_per_mol": 0}
{"isomer": "NC(=O)[C@@H]1CCC[C@@H]1C(N)=O", "enthalpy_above_the_lowest_of_these_kj_per_mol": 10}

## C13H14N6O2 (±4 kJ/mol)

{"isomer": "CC(=O)Nc1cccc(C(=O)N(C)c2cnc(C)nn2)n1", "enthalpy_above_the_lowest_of_these_kj_per_mol": 0}
{"isomer": "O=C(N[C@H]1CCCN1)c1ccncc1C(=O)c1nnc[nH]1", "enthalpy_above_the_lowest_of_these_kj_per_mol": 10}
{"isomer": "O=C(Nc1cnccc1CC(=O)C1CCC1)c1nnn[nH]1", "enthalpy_above_the_lowest_of_these_kj_per_mol": 144}
{"isomer": "C=Cc1cncc(C[C@H](C=O)N(C)C(=O)c2cnn[nH]2)n1", "enthalpy_above_the_lowest_of_these_kj_per_mol": 164}
{"isomer": "CNc1n[nH]c(C(=O)OCC#Cc2cnccc2CN)n1", "enthalpy_above_the_lowest_of_these_kj_per_mol": 178}
{"isomer": "CC(C)(C)c1c(C(=O)Cc2nnno2)ccc2[nH]nnc12", "enthalpy_above_the_lowest_of_these_kj_per_mol": 266}
{"isomer": "O=C(N[C@H]1CCNC1)c1cccc(/N=N/c2cnno2)c1", "enthalpy_above_the_lowest_of_these_kj_per_mol": 282}
{"isomer": "N[C@]1([N+](=O)[O-])c2nncnc2C[C@H]1NCc1ccccc1", "enthalpy_above_the_lowest_of_these_kj_per_mol": 345}
{"isomer": "COC1(N(C#Cc2ncn[nH]2)Cc2cccnn2)COC1", "enthalpy_above_the_lowest_of_these_kj_per_mol": 476}
{"isomer": "C#CN(C#C)Nc1nnccc1C(=N\\OCC)/C(C)=N/O", "enthalpy_above_the_lowest_of_these_kj_per_mol": 902}

## C14H24O (±3 kJ/mol)

{"isomer": "CC[C@H]1OCC[C@H]2[C@H]3CCC[C@H]3CC[C@@H]21", "enthalpy_above_the_lowest_of_these_kj_per_mol": 0}
{"isomer": "CC(=O)[C@H]1CCC[C@H]2CCCCCC[C@@H]21", "enthalpy_above_the_lowest_of_these_kj_per_mol": 7}
{"isomer": "C1CC[C@H]2[C@H]3CCCC[C@@H]3CO[C@H]2CC1", "enthalpy_above_the_lowest_of_these_kj_per_mol": 10}
{"isomer": "C1CC[C@H]2[C@H](C1)CC[C@H]1CCOCC[C@@H]12", "enthalpy_above_the_lowest_of_these_kj_per_mol": 11}
{"isomer": "C1CC[C@H]2CC[C@@H]3OCC[C@H]3CC[C@@H]2C1", "enthalpy_above_the_lowest_of_these_kj_per_mol": 29}
{"isomer": "C1CC[C@H]2CCCC[C@]23OCC[C@H]3CC1", "enthalpy_above_the_lowest_of_these_kj_per_mol": 36}
{"isomer": "C1CCC(CC[C@H]2C[C@@H]3COCC[C@H]23)C1", "enthalpy_above_the_lowest_of_these_kj_per_mol": 122}
{"isomer": "C=C[C@H](OC/C=C/C1CCC1)C(C)(C)C", "enthalpy_above_the_lowest_of_these_kj_per_mol": 237}